# Bond strengths of CN(C)CN=Cc1ccc(N)cc1 (calculated, isolated molecules, 298.15 K, ±0.6 kcal/mol)

bond	radicals formed	bond dissociation enthalpy (kcal/mol)
C-N	[CH3] (methyl radical) + C[N]CN=Cc1ccc(N)cc1	80.9
C-N	C[N]C + [CH2]N=Cc1ccc(N)cc1	65.4
C-N	[CH2]N(C)C + [N]=Cc1ccc(N)cc1	70.6
C-C	[CH]=NCN(C)C + Nc1cc[c]cc1	107.6
C-N	CN(C)CN=Cc1cc[c]cc1 + [NH2] (amino radical)	105.1
C-H	[CH2]N(C)CN=Cc1ccc(N)cc1 + [H] (hydrogen atom)	93.2
C-H	CN(C)[CH]N=Cc1ccc(N)cc1 + [H] (hydrogen atom)	71.9
C-H	CN(C)CN=[C]c1ccc(N)cc1 + [H] (hydrogen atom)	97.3
C-H	CN(C)CN=Cc1[c]cc(N)cc1 + [H] (hydrogen atom)	112.9
C-H	CN(C)CN=Cc1c[c]c(N)cc1 + [H] (hydrogen atom)	113.1
N-H	CN(C)CN=Cc1ccc([NH])cc1 + [H] (hydrogen atom)	90.3